**Reaction enthalpies from bond strengths, computed (isolated molecules, 298.15 K, bond dissociation enthalpies in kJ/mol, ±2 kJ/mol)**

CP(C)c1csc(N)c1 + hydrogen ([H][H]) -> CP(C)c1ccsc1 + ammonia (N): ΔH -66.4 kJ/mol
  broken: C-N in CP(C)c1csc(N)c1 435.6, H-H in hydrogen ([H][H]) 435.4
  formed: C-H in CP(C)c1ccsc1 488.8, N-H in ammonia (N) 448.6

CC(C)(C)c1nnsn1 + chlorine (ClCl) -> CC(C)(CCl)c1nnsn1 + hydrogen chloride (Cl): ΔH -120.3 kJ/mol
  broken: C-H in CC(C)(C)c1nnsn1 431.2, Cl-Cl in chlorine (ClCl) 242.0
  formed: C-Cl in CC(C)(CCl)c1nnsn1 362.4, H-Cl in hydrogen chloride (Cl) 431.1

O=[N+]([O-])CC=CCl + hydrogen chloride (Cl) -> O=[N+]([O-])C(Cl)C=CCl + hydrogen ([H][H]): ΔH 85.1 kJ/mol
  broken: C-H in O=[N+]([O-])CC=CCl 345.6, Cl-H in hydrogen chloride (Cl) 431.1
  formed: C-Cl in O=[N+]([O-])C(Cl)C=CCl 256.2, H-H in hydrogen ([H][H]) 435.4

O=C(O)CP + hydrogen peroxide (OO) -> O=C(O)CPO + water (O): ΔH -353.4 kJ/mol
  broken: P-H in O=C(O)CP 344.0, O-O in hydrogen peroxide (OO) 209.5
  formed: P-O in O=C(O)CPO 410.5, H-O in water (O) 496.4